## Computed geometry (gas phase, Å, at the energy minimum)

### CC(=O)O[C@@H](O)CBr, C4H7BrO3

15
CC(=O)O[C@@H](O)CBr
H -1.21 -1.73 -0.72
H 1.67 1.96 -1.20
H -1.67 0.14 0.38
H 0.36 -1.00 2.37
Br -0.56 1.25 2.90
O -0.67 -0.01 -1.91
C -0.59 -0.53 2.14
C 1.49 1.05 -1.77
C 0.27 0.35 -1.25
H 1.35 1.28 -2.82
O -0.94 -1.78 0.21
C -0.81 -0.47 0.65
H -1.41 -1.06 2.60
H 2.35 0.40 -1.64
O 0.36 0.15 0.08

Rotational constants (GHz): 2.495, 0.689, 0.577

### CC(=O)O[C@@H](O)CC(F)F, C5H8F2O3

18
CC(=O)O[C@@H](O)CC(F)F
H -0.25 -2.11 -0.07
H -0.23 0.75 -1.12
C -0.51 -1.81 -2.15
O -0.12 0.30 0.87
C -0.64 -1.34 -0.73
H 1.91 0.54 -0.69
F -1.03 -0.88 -3.00
H 0.54 1.05 3.31
H 0.53 2.78 2.90
H -0.97 1.81 2.81
H -1.70 -1.19 -0.51
H 0.51 -2.01 -2.46
F -1.24 -2.95 -2.32
C 0.42 1.47 1.24
C 0.11 1.81 2.66
O 1.09 2.14 0.49
C 0.12 -0.07 -0.50
O 1.47 -0.32 -0.72

Rotational constants (GHz): 3.351, 0.575, 0.545

### CC(=O)OC[C@@H](O)C(=O)O, C5H8O5

18
CC(=O)OC[C@@H](O)C(=O)O
O -0.39 0.59 -1.82
H -1.18 0.83 0.54
H -2.08 -1.89 -2.40
O -0.74 -1.02 -0.29
H 1.45 -0.59 1.05
O 1.39 1.26 0.14
C -0.59 -0.06 0.77
H 1.63 2.39 1.60
H -0.43 -2.49 -2.37
O 1.42 2.14 2.52
C 0.92 0.91 2.46
H -0.89 -1.23 -3.55
H 0.84 1.26 -0.66
C 0.85 0.32 1.04
O 0.55 0.30 3.42
C -1.04 -1.61 -2.54
H -0.99 -0.56 1.65
C -0.69 -0.55 -1.55

Rotational constants (GHz): 3.371, 0.696, 0.605